## Computed bond lengths and angles (gas phase, atoms numbered as in the SMILES, hydrogens last)

### NS(=O)(=O)[C@@]1(B(O)O)C[C@@H](NS(=O)(=O)c2ccoc2)O[C@H]1F

bond: length (Å)
- N1-S2: 1.645
- S2=O3: 1.423
- S2=O4: 1.438
- S2-C5: 1.778
- C5-B6: 1.607
- B6-O7: 1.354
- B6-O8: 1.354
- C5-C9: 1.530
- C9-C10: 1.534
- C10-N11: 1.431
- N11-S12: 1.642
- S12=O13: 1.423
- S12=O14: 1.425
- S12-C15: 1.733
- C15:C16: 1.433
- C16:C17: 1.352
- C17:O18: 1.365
- O18:C19: 1.349
- C10-O20: 1.451
- O20-C21: 1.371
- C21-F22: 1.386
- C21-C5: 1.537
- C19:C15: 1.356
- N1-H23: 1.010
- N1-H24: 1.010
- O7-H25: 0.966
- O8-H26: 0.960
- C9-H27: 1.085
- C9-H28: 1.089
- C10-H29: 1.085
- N11-H30: 1.012
- C16-H31: 1.075
- C17-H32: 1.074
- C19-H33: 1.074
- C21-H34: 1.086

angle: value (degrees)
- N1-S2-O3: 107.2
- N1-S2-O4: 107.8
- N1-S2-C5: 101.6
- O3-S2-O4: 121.6
- O3-S2-C5: 111.3
- O4-S2-C5: 105.6
- S2-C5-B6: 108.6
- S2-C5-C9: 113.8
- S2-C5-C21: 112.0
- B6-C5-C9: 113.6
- B6-C5-C21: 108.3
- C9-C5-C21: 100.2
- C5-B6-O7: 122.5
- C5-B6-O8: 116.7

### NS(=O)(=O)[C@@]1(B(O)O)C[C@H](NS(=O)(=O)c2ccoc2)O[C@@H]1F

bond: length (Å)
- N1-S2: 1.636
- S2=O3: 1.428
- S2=O4: 1.439
- S2-C5: 1.797
- C5-B6: 1.620
- B6-O7: 1.349
- B6-O8: 1.353
- C5-C9: 1.540
- C9-C10: 1.542
- C10-N11: 1.433
- N11-S12: 1.641
- S12=O13: 1.423
- S12=O14: 1.425
- S12-C15: 1.735
- C15:C16: 1.434
- C16:C17: 1.352
- C17:O18: 1.365
- O18:C19: 1.348
- C10-O20: 1.445
- O20-C21: 1.382
- C21-F22: 1.380
- C21-C5: 1.535
- C19:C15: 1.358
- N1-H23: 1.010
- N1-H24: 1.010
- O7-H25: 0.966
- O8-H26: 0.961
- C9-H27: 1.087
- C9-H28: 1.089
- C10-H29: 1.083
- N11-H30: 1.012
- C16-H31: 1.074
- C17-H32: 1.074
- C19-H33: 1.074
- C21-H34: 1.085

angle: value (degrees)
- N1-S2-O3: 111.2
- N1-S2-O4: 103.9
- N1-S2-C5: 105.8
- O3-S2-O4: 120.5
- O3-S2-C5: 106.7
- O4-S2-C5: 107.8
- S2-C5-B6: 108.5
- S2-C5-C9: 110.4
- S2-C5-C21: 107.7
- B6-C5-C9: 112.0
- B6-C5-C21: 117.9
- C9-C5-C21: 100.0
- C5-B6-O7: 123.0
- C5-B6-O8: 117.3

### NS(=O)(=O)[C@@]1(B(O)O)C[C@H](NS(=O)(=O)c2ccoc2)O[C@H]1F

bond: length (Å)
- N1-S2: 1.647
- S2=O3: 1.438
- S2=O4: 1.422
- S2-C5: 1.782
- C5-B6: 1.606
- B6-O7: 1.351
- B6-O8: 1.361
- C5-C9: 1.532
- C9-C10: 1.538
- C10-N11: 1.425
- N11-S12: 1.634
- S12=O13: 1.424
- S12=O14: 1.424
- S12-C15: 1.737
- C15:C16: 1.434
- C16:C17: 1.352
- C17:O18: 1.366
- O18:C19: 1.349
- C10-O20: 1.454
- O20-C21: 1.372
- C21-F22: 1.380
- C21-C5: 1.539
- C19:C15: 1.358
- N1-H23: 1.010
- N1-H24: 1.010
- O7-H25: 0.967
- O8-H26: 0.961
- C9-H27: 1.088
- C9-H28: 1.085
- C10-H29: 1.086
- N11-H30: 1.012
- C16-H31: 1.074
- C17-H32: 1.073
- C19-H33: 1.074
- C21-H34: 1.087

angle: value (degrees)
- N1-S2-O3: 107.6
- N1-S2-O4: 107.4
- N1-S2-C5: 101.3
- O3-S2-O4: 121.7
- O3-S2-C5: 105.8
- O4-S2-C5: 111.3
- S2-C5-B6: 108.0
- S2-C5-C9: 113.0
- S2-C5-C21: 111.8
- B6-C5-C9: 114.7
- B6-C5-C21: 108.5
- C9-C5-C21: 100.6
- C5-B6-O7: 122.8
- C5-B6-O8: 117.5

### O=C1N[C@@H]([N+](=O)[O-])[C@@H]1CF

bond: length (Å)
- O1=C2: 1.194
- C2-N3: 1.378
- N3-C4: 1.425
- C4-N5: 1.507
- N5=O6: 1.216
- N5-O7: 1.221
- C4-C8: 1.545
- C8-C9: 1.503
- C9-F10: 1.386
- C8-C2: 1.545
- N3-H11: 1.006
- C4-H12: 1.086
- C8-H13: 1.089
- C9-H14: 1.089
- C9-H15: 1.089

angle: value (degrees)
- O1-C2-N3: 133.5
- O1-C2-C8: 135.7
- N3-C2-C8: 90.8
- C2-N3-C4: 95.6
- N3-C4-N5: 114.7
- N3-C4-C8: 89.0
- N5-C4-C8: 112.8
- C4-N5-O6: 118.8
- C4-N5-O7: 114.8
- O6-N5-O7: 126.5
- C4-C8-C9: 116.8
- C4-C8-C2: 84.5
- C9-C8-C2: 116.3
- C8-C9-F10: 109.1